Computed enthalpies of isomers (gas phase, 298.15 K)

C10H14OS (±2 kJ/mol)

isomer: enthalpy above the lowest of these (kJ/mol)
C#C[C@H]1C[C@@H]2CCCCS[C@@H]2O1: 222.6
CC1(C)CCc2cscc2OC1: 47.0
CCCCOc1cccc(S)c1: 46.1
CS[C@H](O)[C@H](C)c1ccccc1: 17.5
CSCCc1cc(C)ccc1O: 0.0

C11H8N8OS (±1.3 kJ/mol)

CC(=O)Nc1cc2cnnnc2cc1/C=N\c1nnns1: 33.2
CC(=O)Nc1cc2cnnnc2cc1/C=N/c1nnns1: 0.0

C10H23NO2Si (±1 kJ/mol)

CC(C)[C@H]1OC[C@H]([Si](C)(C)C)[C@H](N)O1: 11.1
CC(C)[C@H]1OC[C@@H]([Si](C)(C)C)[C@@H](N)O1: 9.5
CC(C)[C@H]1OC[C@H]([Si](C)(C)C)[C@@H](N)O1: 0.0

C6H12OS (±0.8 kJ/mol)

CS[C@H]1CC[C@H](O)C1: 1.9
CS[C@H]1CC[C@@H](O)C1: 0.0